**Geometry, computed (gas phase, Å, at the energy minimum)**

26
C9H14N2O
H 3.8777 2.5137 -0.9191
N 1.8257 0.2724 0.1218
C -1.7788 -3.5348 -1.8376
H -1.3270 -4.4464 -2.1395
C 1.2070 -0.3949 1.2532
N -0.2156 -0.1828 1.3700
C 2.4224 1.4933 0.2397
H -0.5869 -1.8254 0.1509
H 2.8639 1.4248 -1.8919
H 1.3834 -1.4651 1.1635
H 0.0724 1.5755 2.4321
H -1.6208 1.1763 2.0825
C 2.8746 2.1204 -1.0558
H 1.6332 -0.0759 -0.8005
H 2.2151 2.9567 -1.2814
C -0.9780 -0.8506 0.4204
C -2.1206 -0.4270 -0.1339
H -3.9123 -1.4838 -0.6505
H -3.1514 -0.6642 -1.9885
H -2.5304 0.5428 0.1122
H -0.5793 1.8296 0.8055
C -2.3090 -2.5051 -1.5030
O 2.5814 2.0448 1.3139
C -0.6073 1.1752 1.6854
H 1.7004 -0.0170 2.1434
C -2.9398 -1.2525 -1.0928

Structure: C#CC/C=C/N(C)CNC(C)=O

26
C9H14N2O
H 0.4432 -1.2027 2.3770
C -1.1672 1.1838 -2.8278
H -0.3158 -0.5894 -1.1304
H -0.6286 -2.6732 -1.8293
H -1.5580 3.5331 -0.7045
O 1.8886 -2.3651 0.2591
N 0.5664 0.6921 1.4052
H -0.3104 -3.7938 -0.4923
H -1.2538 0.6254 -3.7267
C 0.9221 -2.0677 -0.4227
H 0.8443 -3.6685 -1.8111
H -2.5110 2.0220 0.8825
C -1.4701 1.8802 0.6307
H 2.0088 -0.3956 2.4495
H 0.6706 0.2110 3.4328
H 1.0871 1.1671 -0.5614
N 0.4672 -0.7913 -0.5329
C -1.0731 1.8460 -1.8234
C -0.7695 1.0882 1.4575
C 0.1462 -3.1036 -1.1986
C 0.9354 -0.2305 2.4747
H 0.0619 2.9425 -0.4395
H -1.2983 0.7039 2.3222
C 1.1236 0.3228 0.1170
C -0.9710 2.6224 -0.5823
H 2.1612 0.0411 0.2750

Structure: C#CC/C=C\N(C)CNC(C)=O

23
C8H13NS
H 0.2080 -3.4112 -2.5826
H 0.7549 -0.8577 2.1818
H 0.6731 2.7152 1.9321
H -2.4291 0.1709 -0.2420
C 0.1873 -0.5360 1.3090
H 2.2195 -0.2455 -0.6339
C 0.6241 0.9353 -1.4044
C -2.3075 -0.8542 0.0960
C 0.6245 -2.4784 -2.2940
N 0.5144 0.8452 1.0311
H 0.2285 1.3904 -2.3016
C 0.2176 1.7478 2.1302
H -0.8585 1.8780 2.2850
C 1.6720 -0.1294 -1.5705
H -0.5543 2.1850 -0.2119
H 0.6475 1.3474 3.0468
S -1.5453 -0.9312 1.7308
H -1.7078 -1.4070 -0.6244
H -3.2857 -1.3210 0.1847
H 2.3915 0.1840 -2.3284
C 1.1125 -1.4240 -1.9710
C 0.1505 1.3578 -0.2271
H 0.4624 -1.1612 0.4644

Structure: C#CC/C=C\N(C)CSC